**Calculated isomers (isolated molecules, 298.15 K)**

C9H13NO3 (±2 kJ/mol):

isomer: enthalpy above the lowest of these (kJ/mol)
C=C[C@H](O/C=C/C1CCC1)[N+](=O)[O-]: 491.8
C=C[C@H](N/C=C\[C@H]1CO1)OC(C)=O: 206.5
CC#CCN(C)C(=O)COC(C)=O: 134.7
CN(C)[C@H](O)C(=O)Cc1ccco1: 121.4
CC(=O)Oc1cc(C(C)(C)C)on1: 99.8
C=CO[C@H](/C=C\NC(C)=O)C(C)=O: 92.4
COC[C@H](O)[C@H](O)c1ccncc1: 84.2
OC[C@H](O)[C@@H](O)Cc1ccncc1: 37.4
C=CCCOC(=O)/C=C\NC(C)=O: 13.6
CC(=O)NC(=O)CC(=O)C1CCC1: 6.1
CC(=O)Oc1nc(C(C)(C)C)co1: 2.0
C=C(C)/C(O)=C/C(=O)CNC(C)=O: 0.0

C8H11ClO3 (±0.9 kJ/mol):

CC(=O)C[C@H]1COC(=O)[C@H]1CCl: 1.0
CC(=O)C[C@H]1COC(=O)[C@@H]1CCl: 0.0

C6H9ClO2S (±1.9 kJ/mol):

C=C(CO/C=C\Cl)[S@](C)=O: 252.7
S=C(C[C@H]1CO1)OCCCl: 177.1
CS[C@H](O)/C=C/C(=O)CCl: 95.1
C[S@](=O)[C@@H]1CC[C@@H](Cl)C1=O: 83.6
C=C[C@H](OC(=O)CCl)SC: 73.3
CC(=O)CCOC(=S)CCl: 61.8
C=C[C@H](S)OC(=O)CCCl: 47.3
CSC(=O)CCC(=O)CCl: 0.0

C14H16O3S (±1.2 kJ/mol):

COc1ccc([C@H](O)[C@H](O)Cc2cccs2)cc1: 5.1
COc1ccc([C@H](O)[C@@H](O)Cc2cccs2)cc1: 0.0